Tautomers (computed, gas phase, 298.15 K, ±0.02 eV)

tautomer A: tautomer B | ΔH (A to B) (eV) | ΔG (A to B) (eV) | B at equilibrium (%)
CC(=O)C(N)C(=O)NCC=O: CC(=O)C(=N)C(O)NCC=O | 1.069 | 1.101 | <1
CC(=O)C(N)C(=O)NCC=O: CC(O)=C(N)C(=O)NCC=O | 0.011 | 0.033 | 22
CC(=O)C(N)C(=O)NCC=O: CC(=O)C(N)C(O)=NC=CO | 0.732 | 0.758 | <1
CC(=O)C(N)C(=O)NCC=O: CC(O)C(=N)C(O)=NC=CO | 0.842 | 0.895 | <1
CC(=O)C(N)C(=O)NCCO: C=C(O)C(=N)C(O)NCCO | 1.540 | 1.573 | <1
CC(=O)C(N)C(=O)NCCO: CC(=O)C(N)=C(O)NCCO | 0.338 | 0.334 | <1
CC(=O)C(N)C(=O)NCCO: C=C(O)C(N)=C(O)NCCO | 1.363 | 1.380 | <1
CC(=O)C(N)C(=O)NCCO: CC(O)=C(N)C(O)=NCCO | 0.574 | 0.593 | <1
CC(=O)C(N)C(=O)NCCc1ccccc1: C=C(O)C(=N)C(O)NCCc1ccccc1 | 1.391 | 1.446 | <1
CC(=O)C(N)C(=O)NCCc1ccccc1: CC(O)C(=N)C(O)=NCCc1ccccc1 | 0.847 | 0.881 | <1
CC(=O)C(N)C(=O)NCCc1ccccc1: C=C(O)C(N)C(=O)NCCc1ccccc1 | 0.442 | 0.496 | <1
CC(=O)C(N)C(=O)NCCc1ccccc1: CC(=O)C(N)=C(O)NCCc1ccccc1 | 0.405 | 0.384 | <1
CC(=O)C(N)C(=O)NCS: C=C(O)C(N)=C(O)NCS | 1.394 | 1.447 | <1
CC(=O)C(N)C(=O)NCS: C=C(O)C(N)C(O)=NCS | 1.148 | 1.192 | <1
CC(=O)C(N)C(=O)NCS: CC(O)C(=N)C(O)=NCS | 0.854 | 0.886 | <1
CC(=O)C(N)C(=O)NCS: CC(=O)C(N)C(O)=NCS | 0.557 | 0.585 | <1